Calculated conformers (gas phase, atoms numbered as in the SMILES, hydrogens last, ±0.004 eV)

O=C(C[C@H]1CCCCCN1)[C@H]1C[C@@H]2CCCN[C@@H]2CCS1

conformer: shape, ΔE (eV)
1: O1-C2-C3-C4 19°; C2-C3-C4-C5 69°; O1-C2-C11-C12 -112°; C12 on C13 equatorial; C19 on C18 axial, 0.000
2: O1-C2-C3-C4 21°; C2-C3-C4-C5 63°; O1-C2-C11-C12 14°; C12 on C13 equatorial; C19 on C18 axial, 0.014
3: O1-C2-C3-C4 -112°; C2-C3-C4-C5 48°; O1-C2-C11-C12 -119°; C12 on C13 equatorial; C19 on C18 axial, 0.055
4: O1-C2-C3-C4 -10°; C2-C3-C4-C5 -67°; O1-C2-C11-C12 -31°, 0.057
5: O1-C2-C3-C4 -9°; C2-C3-C4-C5 177°; O1-C2-C11-C12 -28°; hydrogen bond N10-H···O1 2.27 Å, 0.059

O=C(C[C@H]1CCCCCSC1)c1ccccc1

1: O1-C2-C3-C4 -6°; C2-C3-C4-C5 164°; O1-C2-C12-C13 -177°, 0.000
2: O1-C2-C3-C4 -4°; C2-C3-C4-C5 164°; O1-C2-C12-C13 2°, 0.006
3: O1-C2-C3-C4 12°; C2-C3-C4-C5 70°; O1-C2-C12-C13 -2°, 0.027
4: O1-C2-C3-C4 -7°; C2-C3-C4-C5 165°; O1-C2-C12-C13 4°, 0.058
5: O1-C2-C3-C4 -1°; C2-C3-C4-C5 -67°; O1-C2-C12-C13 179°, 0.061

O=C(C[C@H]1CCCCN1)[C@@]12CCNC[C@H]1CNCN2

1: O1-C2-C3-C4 -42°; C2-C3-C4-C5 167°; O1-C2-C10-C11 -118°; C3 on C4 equatorial; C2 on C10 axial; N19 on C10 equatorial; C16 on C15 equatorial; C2 on C10 axial; C11 on C10 equatorial; C14 on C15 equatorial, 0.000
2: O1-C2-C3-C4 113°; C2-C3-C4-C5 -175°; O1-C2-C10-C11 -93°; C3 on C4 equatorial; C2 on C10 axial; N19 on C10 equatorial; C16 on C15 equatorial; C2 on C10 axial; C11 on C10 equatorial; C14 on C15 equatorial, 0.056
3: O1-C2-C3-C4 53°; C2-C3-C4-C5 -63°; O1-C2-C10-C11 -112°; C3 on C4 equatorial; C2 on C10 axial; N19 on C10 equatorial; C16 on C15 equatorial; C2 on C10 axial; C11 on C10 equatorial; C14 on C15 equatorial, 0.067
4: O1-C2-C3-C4 -83°; C2-C3-C4-C5 150°; O1-C2-C10-C11 -143°; C3 on C4 equatorial; C2 on C10 axial; N19 on C10 equatorial; C16 on C15 equatorial; C2 on C10 axial; C11 on C10 equatorial; C14 on C15 equatorial; hydrogen bond N19-H···N9 2.08 Å, 0.159

O=C(C[C@H]1CCCCN1)[C@@]12CCNC[C@@H]1CNCN2

1: O1-C2-C3-C4 25°; C2-C3-C4-C5 -77°; O1-C2-C10-C11 -103°; hydrogen bond N9-H···O1 2.30 Å, 0.000
2: O1-C2-C3-C4 -7°; C2-C3-C4-C5 176°; O1-C2-C10-C11 85°, 0.022
3: O1-C2-C3-C4 83°; C2-C3-C4-C5 -168°; O1-C2-C10-C11 -132°; hydrogen bond N9-H···O1 2.28 Å, 0.024
4: O1-C2-C3-C4 -66°; C2-C3-C4-C5 174°; O1-C2-C10-C11 -107°; hydrogen bond N9-H···N17 2.24 Å, 0.041
5: O1-C2-C3-C4 -81°; C2-C3-C4-C5 146°; O1-C2-C10-C11 -104°; hydrogen bond N19-H···N9 2.19 Å, 0.130